# Calculated vibrations (gas phase, harmonic)

## COc1n[nH]c(O[C@@H]2COc3ccccc3C2)n1, C12H13N3O3

Vibrational wavenumbers, cm⁻¹: 26, 36, 48, 91, 113, 136, 179, 188, 248, 252, 281, 311, 334, 345, 387, 444, 450, 459, 512, 542, 547, 557, 586, 711, 718, 721, 739, 764, 768, 773, 825, 866, 878, 892, 924, 960, 989, 992, 1000, 1041, 1054, 1077, 1097, 1122, 1127, 1142, 1150, 1169, 1189, 1210, 1233, 1240, 1268, 1280, 1296, 1316, 1332, 1364, 1378, 1388, 1415, 1428, 1463, 1474, 1495, 1496, 1509, 1512, 1533, 1534, 1603, 1634, 1641, 1662, 3021, 3043, 3052, 3096, 3096, 3127, 3150, 3168, 3173, 3189, 3203, 3211, 3698
Zero-point energy: 155.4 kcal/mol
Entropy at 298.15 K (vibrations below 60 cm^-1 counted as 60): 511.5 J/(mol K)
Rotational constants (GHz): 1.350, 0.188, 0.187

## COC[C@@H](C)CS(C)(=O)=O, C6H14O3S

Vibrational wavenumbers, cm⁻¹: 15, 44, 96, 133, 158, 190, 203, 224, 232, 279, 286, 317, 367, 377, 412, 500, 541, 588, 745, 772, 862, 880, 948, 968, 978, 985, 994, 1080, 1132, 1158, 1175, 1176, 1192, 1206, 1244, 1283, 1289, 1352, 1364, 1380, 1391, 1410, 1432, 1448, 1464, 1464, 1484, 1501, 1501, 1513, 1515, 1530, 2986, 2999, 3040, 3055, 3058, 3060, 3062, 3064, 3115, 3126, 3130, 3140, 3168, 3176
Zero-point energy: 128.6 kcal/mol
Entropy at 298.15 K (vibrations below 60 cm^-1 counted as 60): 455.0 J/(mol K)
Rotational constants (GHz): 1.708, 0.762, 0.628